# Computed enthalpies of isomers (isolated molecules, 298.15 K)

## C6H9F3OSi (±0.9 kJ/mol)

isomer	enthalpy above the lowest of these (kJ/mol)
O=C1[C@@H]([SiH3])CC[C@@H]1C(F)(F)F	1.4
O=C1[C@H](C(F)(F)F)CC[C@@H]1[SiH3]	0.0

## C17H19NO2 (±1.3 kJ/mol)

isomer	enthalpy above the lowest of these (kJ/mol)
CC(C)c1cccc(/C=N\O)c1Cc1cccc(O)c1	6.7
CC(C)c1cccc(/C=N/O)c1Cc1cccc(O)c1	0.0

## C10H10BNO4 (±3 kJ/mol)

isomer	enthalpy above the lowest of these (kJ/mol)
O=[N+]([O-])c1ccc(CC=C=CB(O)O)cc1	378.8
C=C(/C=C/c1ccc([N+](=O)[O-])cc1)B(O)O	328.8
O=[N+]([O-])c1ccc(/C=C/C=C/B(O)O)cc1	317.1
N#Cc1ccc([C@@H](O)C(=O)CB(O)O)cc1	0.0

## C9H10N2O3 (±1 kJ/mol)

isomer	enthalpy above the lowest of these (kJ/mol)
COc1ccc(/C=N\C[N+](=O)[O-])cc1	22.3
COc1ccc(/C=N/C[N+](=O)[O-])cc1	0.0

## C10H19BFNO2 (±1 kJ/mol)

isomer	enthalpy above the lowest of these (kJ/mol)
CC[C@@H]1C[C@@H](B(O)O)[C@H](F)[C@@H]2CC[C@H]2N1	18.9
CC[C@@H]1C[C@@H](B(O)O)[C@H](F)[C@H]2CC[C@@H]2N1	10.2
CC[C@@H]1C[C@@H](B(O)O)[C@H](F)[C@@H]2CC[C@@H]2N1	4.2
CC[C@@H]1C[C@@H](B(O)O)[C@@H](F)[C@@H]2CC[C@H]2N1	0.0

## C8H8F3N3O3S (±1.2 kJ/mol)

isomer	enthalpy above the lowest of these (kJ/mol)
O=C(N[C@@H]1CCS[C@H]1OC(F)(F)F)c1cnon1	4.4
O=C(N[C@@H]1CCS[C@@H]1OC(F)(F)F)c1cnon1	0.0

## C12H19BO2S (±1.1 kJ/mol)

isomer	enthalpy above the lowest of these (kJ/mol)
C#C[C@@]1(CB(O)O)CC[C@@H]2CCCC[C@@H]2S1	20.7
C#C[C@@]1(CB(O)O)CC[C@@H]2CCCC[C@H]2S1	20.7
C#C[C@@]1(CB(O)O)CC[C@H]2CCCC[C@H]2S1	13.2
C#C[C@@]1(CB(O)O)CC[C@H]2CCCC[C@@H]2S1	0.0

## C6H10N2O2 (±1.9 kJ/mol)

isomer	enthalpy above the lowest of these (kJ/mol)
C=CN1CC[C@@H]([N+](=O)[O-])C1	339.8
COc1nonc1C(C)C	252.8
CN(C)c1nc(CO)co1	88.2
CCCNC(=O)OCC#N	0.0